# Calculated proton affinities (isolated molecules, 298.15 K, machine-learned potential, ±0.5 kcal/mol)

## CN(C)C1CC1C=CCF

| ion formed | atom | proton affinity (kcal/mol) |
| --- | --- | --- |
| C[NH+](C)C1CC1C=CCF | N | 228.1 |

## O=CN1CCCC1=O

| ion formed | atom | proton affinity (kcal/mol) |
| --- | --- | --- |
| O=CN1CCCC1=[OH+] | O | 204.4 |
| O=C1CCCN1C=[OH+] | O | 203.7 |

## NCC(=O)C(=O)CC(N)=O

| ion formed | atom | proton affinity (kcal/mol) |
| --- | --- | --- |
| NC(=O)CC(=O)C(=O)C[NH3+] | N | 225.2 |
| NCC(=O)C(=O)CC(N)=[OH+] | O | 212.0 |

## CN(CBr)C(=O)CC(N)=O

| ion formed | atom | proton affinity (kcal/mol) |
| --- | --- | --- |
| CN(CBr)C(=[OH+])CC(N)=O | O | 219.9 |
| CN(CBr)C(=O)CC(N)=[OH+] | O | 219.9 |

## C1CCOCOCC1

| ion formed | atom | proton affinity (kcal/mol) |
| --- | --- | --- |
| C1CCOC[OH+]CC1 | O | 196.2 |

## O=C(CF)CS

| ion formed | atom | proton affinity (kcal/mol) |
| --- | --- | --- |
| [OH+]=C(CF)CS | O | 190.5 |
| O=C(CF)C[SH2+] | S | 187.2 |

## CSCOC(=O)C(O)[N+](=O)[O-]

| ion formed | atom | proton affinity (kcal/mol) |
| --- | --- | --- |
| CSCOC(=[OH+])C(O)[N+](=O)[O-] | O | 189.3 |
| C[SH+]COC(=O)C(O)[N+](=O)[O-] | S | 188.4 |

## O=[N+]([O-])CC=NCS

| ion formed | atom | proton affinity (kcal/mol) |
| --- | --- | --- |
| O=[N+]([O-])CC=[NH+]CS | N | 210.3 |
| O=[N+]([O-])CC=NC[SH2+] | S | 186.7 |

## C=CC1CC(C(N)=O)CCC1=O

| ion formed | atom | proton affinity (kcal/mol) |
| --- | --- | --- |
| C=CC1CC(C(N)=[OH+])CCC1=O | O | 206.6 |

## CN(C)c1cccc2ccc(Br)cc12

| ion formed | atom | proton affinity (kcal/mol) |
| --- | --- | --- |
| C[NH+](C)c1cccc2ccc(Br)cc12 | N | 223.8 |

## Oc1ccc(S)nn1

| ion formed | atom | proton affinity (kcal/mol) |
| --- | --- | --- |
| Oc1ccc(S)[nH+]n1 | N | 217.4 |
| Oc1ccc(S)n[nH+]1 | N | 215.7 |
| Oc1ccc([SH2+])nn1 | S | 181.6 |
| [OH2+]c1ccc(S)nn1 | O | 168.2 |

## CSc1nc2ccc(C#N)cc2[nH]1

| ion formed | atom | proton affinity (kcal/mol) |
| --- | --- | --- |
| CSc1[nH]c2cc(C#N)ccc2[nH+]1 | N | 219.7 |
| CSc1nc2ccc(C#[NH+])cc2[nH]1 | N | 202.0 |
| C[SH+]c1nc2ccc(C#N)cc2[nH]1 | S | 184.2 |